Computed deprotonation enthalpies (isolated molecules, 298.15 K, ±2 kJ/mol)

O=S(=O)(CCO)NCS

{"ion_formed": "O=S(=O)(CCO)NC[S-]", "atom": "S", "deprotonation_enthalpy_kj_per_mol": 1371}
{"ion_formed": "O=S(=O)(CCO)[N-]CS", "atom": "N", "deprotonation_enthalpy_kj_per_mol": 1394}
{"ion_formed": "O=S(=O)([CH-]CO)NCS", "atom": "C", "deprotonation_enthalpy_kj_per_mol": 1488}

CCC(O)CC(=O)CF

{"ion_formed": "CCC(O)[CH-]C(=O)CF", "atom": "C", "deprotonation_enthalpy_kj_per_mol": 1464}
{"ion_formed": "CCC(O)CC(=O)[CH-]F", "atom": "C", "deprotonation_enthalpy_kj_per_mol": 1480}
{"ion_formed": "CCC([O-])CC(=O)CF", "atom": "O", "deprotonation_enthalpy_kj_per_mol": 1506}

CC(=O)NCCCS

{"ion_formed": "CC(=O)NCCC[S-]", "atom": "S", "deprotonation_enthalpy_kj_per_mol": 1423}
{"ion_formed": "CC(=O)[N-]CCCS", "atom": "N", "deprotonation_enthalpy_kj_per_mol": 1469}
{"ion_formed": "[CH2-]C(=O)NCCCS", "atom": "C", "deprotonation_enthalpy_kj_per_mol": 1563}